One bond to hydrogen stretched or pressed: calculated positions (bohr) and forces (hartree/bohr, ±0.00018); atoms in the order of the SMILES, hydrogens last

molecule                              bond     relaxed length (bohr)  length (bohr)  force on H, away from its neighbour (hartree/bohr)  energy above the relaxed shape (hartree)
C#C[C@@H]1CCCO1                       C1–H8    2.006                  2.607          -0.1070                                             0.0428
O=[N+]([O-])/C=C/c1cccc([SiH3])c1     C4–H13   2.033                  2.643          -0.0973                                             0.0397
C=C[C@@H](C#CC)C[C@H](C=C)S(C)(=O)=O  C1–H16   2.046                  2.252          -0.0542                                             0.0062
C=C(Cl)CO/C=C/c1ccc(C#N)cc1           C15–H25  2.043                  2.659          -0.0925                                             0.0383
C[Si](C)(C)CC(=N)CF                   C4–H17   2.062                  2.267          -0.0509                                             0.0058
[N-]=[N+]=N/C=C/CS                    C4–H8    2.050                  2.664          -0.0894                                             0.0372
COCC[C@@](N)(O)[C@@H]1CO1             C8–H21   2.053                  2.668          -0.0871                                             0.0366
CS(=O)(=O)/C=[O+]/[O-]                C1–H8    2.051                  2.462          -0.0802                                             0.0202

## C#C[C@@H]1CCCO1

C1: at (2.007, 1.736, -4.467); force (0.0778, 0.0405, -0.0657)
C2: at (0.381, 0.875, -3.122); force (-0.0016, -0.0009, 0.0011)
C3: at (-1.563, -0.172, -1.427); force (0.0002, -0.0001, 0.0003)
C4: at (-1.729, 1.305, 1.050); force (-0.0003, -0.0007, 0.0004)
C5: at (0.446, 0.156, 2.587); force (0.0000, 0.0002, 0.0006)
C6: at (0.905, -2.420, 1.310); force (0.0002, -0.0001, 0.0002)
O7: at (-0.947, -2.658, -0.640); force (-0.0003, 0.0002, -0.0002)
H8: at (3.855, 2.697, -6.035); force (-0.0759, -0.0395, 0.0643)
H9: at (-3.355, -0.279, -2.425); force (-0.0002, -0.0002, -0.0001)
H10: at (-3.544, 0.892, 1.926); force (0.0002, 0.0001, -0.0001)
H11: at (-1.555, 3.333, 0.786); force (0.0001, 0.0005, -0.0002)
H12: at (2.128, 1.331, 2.466); force (-0.0001, -0.0001, -0.0001)
H13: at (-0.050, -0.044, 4.572); force (0.0000, 0.0001, -0.0004)
H14: at (2.793, -2.509, 0.484); force (0.0000, 0.0000, -0.0001)
H15: at (0.650, -4.020, 2.572); force (0.0000, 0.0001, 0.0000)

## O=[N+]([O-])/C=C/c1cccc([SiH3])c1

O1: at (2.992, -0.333, 9.422); force (0.0003, -0.0016, 0.0004)
N2: at (2.481, -1.509, 7.494); force (0.0005, 0.0077, 0.0047)
O3: at (2.579, -3.806, 7.277); force (-0.0004, -0.0001, -0.0018)
C4: at (1.703, 0.014, 5.347); force (-0.0014, 0.0832, 0.0178)
C5: at (1.115, -1.090, 3.161); force (-0.0006, 0.0067, -0.0001)
C6: at (0.310, 0.209, 0.862); force (0.0001, -0.0001, -0.0006)
C7: at (0.175, 2.842, 0.665); force (-0.0001, 0.0009, 0.0005)
C8: at (-0.593, 3.960, -1.573); force (-0.0001, -0.0006, -0.0006)
C9: at (-1.240, 2.469, -3.646); force (0.0003, 0.0000, 0.0007)
C10: at (-1.132, -0.166, -3.508); force (0.0004, -0.0001, 0.0001)
Si11: at (-2.051, -2.174, -6.259); force (-0.0001, -0.0001, 0.0000)
C12: at (-0.340, -1.257, -1.235); force (-0.0003, 0.0002, 0.0000)
H13: at (1.673, 2.592, 5.930); force (0.0015, -0.0951, -0.0204)
H14: at (1.243, -3.131, 3.094); force (0.0003, -0.0005, 0.0008)
H15: at (0.681, 4.024, 2.254); force (-0.0002, -0.0007, -0.0009)
H16: at (-0.680, 5.995, -1.715); force (0.0000, 0.0000, 0.0001)
H17: at (-1.816, 3.379, -5.384); force (-0.0003, 0.0002, -0.0005)
H18: at (-4.801, -2.641, -6.262); force (0.0000, 0.0000, -0.0001)
H19: at (-0.724, -4.621, -6.088); force (0.0000, 0.0002, 0.0000)
H20: at (-1.364, -0.865, -8.623); force (0.0000, -0.0001, 0.0001)
H21: at (-0.214, -3.295, -1.072); force (0.0000, -0.0001, -0.0001)

## C=C[C@@H](C#CC)C[C@H](C=C)S(C)(=O)=O

C1: at (5.735, 1.507, -4.891); force (-0.0341, 0.0178, -0.0315)
C2: at (5.007, 0.339, -2.786); force (-0.0018, 0.0013, -0.0022)
C3: at (2.287, 0.004, -2.029); force (-0.0002, -0.0005, 0.0007)
C4: at (1.703, -2.678, -1.628); force (0.0000, -0.0002, 0.0001)
C5: at (1.251, -4.878, -1.227); force (-0.0001, 0.0005, 0.0000)
C6: at (0.720, -7.546, -0.767); force (-0.0005, -0.0002, -0.0002)
C7: at (1.735, 1.544, 0.375); force (0.0003, -0.0001, 0.0000)
C8: at (-1.024, 1.287, 1.199); force (-0.0003, 0.0001, -0.0003)
C9: at (-2.827, 2.416, -0.661); force (0.0003, 0.0003, 0.0001)
C10: at (-4.593, 1.085, -1.863); force (0.0001, -0.0003, 0.0000)
S11: at (-1.321, 2.803, 4.218); force (0.0000, -0.0009, -0.0003)
C12: at (-4.470, 2.177, 5.127); force (-0.0002, 0.0001, 0.0000)
O13: at (-1.069, 5.478, 3.846); force (0.0001, 0.0010, -0.0001)
O14: at (0.318, 1.521, 5.956); force (0.0001, 0.0000, 0.0002)
H15: at (7.710, 1.742, -5.347); force (-0.0006, 0.0008, -0.0015)
H16: at (4.227, 2.330, -6.347); force (0.0363, -0.0198, 0.0351)
H17: at (6.402, -0.410, -1.485); force (0.0001, 0.0002, -0.0003)
H18: at (1.092, 0.713, -3.556); force (0.0002, 0.0001, -0.0002)
H19: at (0.494, -8.560, -2.542); force (0.0001, 0.0001, 0.0001)
H20: at (2.257, -8.420, 0.283); force (0.0002, -0.0001, 0.0001)
H21: at (-1.009, -7.772, 0.326); force (0.0002, 0.0000, -0.0001)
H22: at (2.164, 3.526, 0.008); force (0.0000, 0.0000, 0.0001)
H23: at (2.963, 0.894, 1.899); force (-0.0002, 0.0001, -0.0001)
H24: at (-1.462, -0.702, 1.534); force (0.0000, -0.0002, 0.0001)
H25: at (-2.597, 4.420, -1.024); force (-0.0001, -0.0002, 0.0000)
H26: at (-4.816, -0.921, -1.529); force (-0.0001, 0.0002, 0.0000)
H27: at (-5.833, 1.960, -3.228); force (0.0000, 0.0000, 0.0000)
H28: at (-5.756, 3.021, 3.769); force (0.0001, -0.0001, 0.0000)
H29: at (-4.685, 3.055, 6.972); force (0.0000, 0.0000, 0.0001)
H30: at (-4.744, 0.146, 5.265); force (0.0001, 0.0000, 0.0000)

## C=C(Cl)CO/C=C/c1ccc(C#N)cc1

C1: at (-6.807, -0.573, 2.017); force (0.0000, 0.0000, -0.0001)
C2: at (-5.673, -0.076, 4.194); force (0.0004, -0.0002, 0.0002)
Cl3: at (-6.699, 2.339, 6.160); force (0.0000, 0.0000, -0.0002)
C4: at (-3.460, -1.464, 5.305); force (-0.0004, -0.0003, -0.0001)
O5: at (-2.507, -3.370, 3.695); force (-0.0001, 0.0001, 0.0002)
C6: at (-0.868, -2.655, 1.865); force (0.0004, -0.0002, 0.0001)
C7: at (-0.228, -0.299, 1.198); force (0.0001, -0.0010, 0.0001)
C8: at (1.605, 0.255, -0.800); force (-0.0064, 0.0040, 0.0041)
C9: at (3.456, -1.476, -1.568); force (0.0007, 0.0011, -0.0015)
C10: at (5.114, -0.900, -3.506); force (0.0008, -0.0006, -0.0003)
C11: at (4.984, 1.449, -4.702); force (-0.0007, -0.0012, 0.0011)
C12: at (6.707, 2.049, -6.702); force (0.0016, 0.0011, -0.0020)
N13: at (8.099, 2.532, -8.324); force (-0.0017, -0.0006, 0.0020)
C14: at (3.184, 3.214, -3.928); force (-0.0043, 0.0055, 0.0009)
C15: at (1.522, 2.612, -1.995); force (-0.0533, 0.0533, 0.0219)
H16: at (-8.411, 0.513, 1.385); force (-0.0001, 0.0001, -0.0001)
H17: at (-6.106, -2.095, 0.852); force (-0.0001, 0.0001, 0.0001)
H18: at (-1.970, -0.128, 5.808); force (0.0000, 0.0001, 0.0000)
H19: at (-4.067, -2.423, 7.023); force (0.0002, 0.0001, -0.0002)
H20: at (-0.105, -4.303, 0.930); force (-0.0001, 0.0000, 0.0000)
H21: at (-1.153, 1.309, 2.054); force (0.0002, 0.0003, -0.0003)
H22: at (3.629, -3.276, -0.619); force (-0.0004, 0.0003, 0.0003)
H23: at (6.536, -2.248, -4.083); force (-0.0003, 0.0002, 0.0001)
H24: at (3.095, 5.035, -4.845); force (0.0002, -0.0001, -0.0001)
H25: at (-0.299, 4.393, -1.232); force (0.0632, -0.0621, -0.0264)

## C[Si](C)(C)CC(=N)CF

C1: at (1.255, 0.151, 4.950); force (0.0008, 0.0003, 0.0002)
Si2: at (0.490, -0.796, 1.639); force (-0.0009, -0.0006, -0.0018)
C3: at (-1.132, -3.913, 1.569); force (0.0002, -0.0003, 0.0003)
C4: at (3.452, -0.918, -0.285); force (-0.0092, -0.0117, -0.0430)
C5: at (-1.700, 1.675, 0.258); force (0.0001, 0.0000, 0.0001)
C6: at (-2.050, 1.330, -2.521); force (-0.0001, -0.0001, -0.0003)
N7: at (-3.490, -0.378, -3.411); force (-0.0001, 0.0000, -0.0002)
C8: at (-0.522, 3.106, -4.140); force (0.0006, 0.0001, -0.0001)
F9: at (-0.765, 2.525, -6.669); force (-0.0001, 0.0000, 0.0000)
H10: at (2.509, -1.227, 5.834); force (-0.0001, 0.0000, 0.0000)
H11: at (-0.450, 0.275, 6.102); force (0.0000, 0.0000, -0.0002)
H12: at (2.196, 1.985, 5.012); force (-0.0001, -0.0002, 0.0000)
H13: at (-1.835, -4.313, -0.325); force (0.0001, 0.0001, 0.0001)
H14: at (0.147, -5.430, 2.136); force (-0.0003, 0.0003, -0.0001)
H15: at (-2.747, -3.930, 2.851); force (0.0001, 0.0000, -0.0001)
H16: at (4.745, -2.326, 0.488); force (-0.0001, -0.0006, -0.0018)
H17: at (3.022, -1.499, -2.434); force (0.0098, 0.0130, 0.0482)
H18: at (4.439, 0.893, -0.289); force (-0.0001, -0.0003, -0.0019)
H19: at (-0.953, 3.556, 0.677); force (-0.0001, 0.0000, 0.0000)
H20: at (-3.525, 1.489, 1.200); force (0.0000, 0.0000, 0.0000)
H21: at (-3.431, -0.336, -5.337); force (0.0000, 0.0000, 0.0003)
H22: at (1.476, 2.989, -3.640); force (-0.0003, 0.0000, 0.0001)
H23: at (-1.168, 5.043, -3.860); force (-0.0001, 0.0001, 0.0001)

## [N-]=[N+]=N/C=C/CS

N1: at (-0.666, -7.552, 1.408); force (0.0004, 0.0021, -0.0002)
N2: at (-0.218, -5.478, 1.702); force (-0.0002, -0.0021, 0.0008)
N3: at (0.312, -3.280, 2.293); force (-0.0014, 0.0000, -0.0072)
C4: at (0.270, -1.517, 0.290); force (-0.0179, -0.0291, -0.0673)
C5: at (0.797, 0.911, 0.709); force (-0.0015, -0.0016, -0.0087)
C6: at (0.745, 2.829, -1.345); force (0.0002, 0.0008, 0.0006)
S7: at (-1.634, 5.261, -0.817); force (-0.0001, 0.0002, 0.0001)
H8: at (-0.343, -2.434, -2.135); force (0.0206, 0.0312, 0.0812)
H9: at (1.232, 1.535, 2.608); force (-0.0002, -0.0012, 0.0005)
H10: at (2.515, 3.877, -1.423); force (0.0003, 0.0002, 0.0000)
H11: at (0.447, 1.953, -3.179); force (-0.0001, -0.0006, 0.0003)
H12: at (-3.601, 3.682, -0.673); force (0.0000, -0.0001, 0.0000)

## COCC[C@@](N)(O)[C@@H]1CO1

C1: at (3.917, -1.532, 3.794); force (-0.0004, 0.0002, 0.0001)
O2: at (1.418, -1.065, 2.987); force (0.0003, 0.0004, 0.0005)
C3: at (0.730, -2.625, 0.919); force (0.0001, -0.0002, -0.0006)
C4: at (-1.924, -1.976, 0.068); force (0.0000, -0.0002, -0.0005)
C5: at (-2.276, 0.754, -0.822); force (-0.0034, -0.0068, -0.0029)
N6: at (-4.773, 1.026, -1.859); force (-0.0008, -0.0004, 0.0011)
O7: at (-1.960, 2.463, 1.222); force (0.0014, 0.0008, -0.0017)
C8: at (-0.453, 1.341, -2.960); force (0.0055, -0.0436, -0.0585)
C9: at (1.682, 3.059, -2.656); force (0.0029, -0.0028, -0.0014)
O10: at (-0.574, 3.851, -3.919); force (-0.0023, -0.0083, 0.0015)
H11: at (4.125, -3.487, 4.428); force (0.0001, -0.0001, 0.0000)
H12: at (5.264, -1.179, 2.268); force (0.0001, 0.0001, -0.0002)
H13: at (4.306, -0.264, 5.359); force (0.0000, -0.0001, 0.0000)
H14: at (2.087, -2.351, -0.623); force (-0.0004, 0.0000, 0.0000)
H15: at (0.824, -4.611, 1.495); force (0.0000, 0.0001, -0.0001)
H16: at (-3.249, -2.316, 1.611); force (0.0000, 0.0002, 0.0002)
H17: at (-2.433, -3.231, -1.485); force (0.0001, 0.0005, 0.0003)
H18: at (-6.054, 0.834, -0.449); force (0.0005, 0.0000, -0.0003)
H19: at (-4.949, 2.807, -2.534); force (-0.0002, 0.0007, -0.0005)
H20: at (-0.634, 1.798, 2.286); force (0.0003, -0.0003, 0.0002)
H21: at (-0.337, -0.530, -4.859); force (-0.0039, 0.0601, 0.0629)
H22: at (3.315, 2.857, -3.870); force (0.0000, -0.0002, -0.0001)
H23: at (1.979, 3.945, -0.837); force (0.0000, -0.0001, -0.0001)

## CS(=O)(=O)/C=[O+]/[O-]

C1: at (0.786, -0.124, 2.654); force (0.0570, 0.0389, -0.0143)
S2: at (-1.650, 0.690, 0.550); force (0.0041, 0.0028, -0.0017)
O3: at (-3.727, -1.002, 0.871); force (-0.0002, -0.0005, 0.0009)
O4: at (-2.036, 3.360, 0.596); force (-0.0010, -0.0001, -0.0001)
C5: at (-0.336, 0.005, -2.451); force (-0.0004, -0.0001, 0.0004)
O6: at (1.836, -1.007, -2.524); force (0.0002, -0.0002, -0.0002)
O7: at (2.832, -1.549, -4.790); force (-0.0001, 0.0001, -0.0001)
H8: at (2.779, 1.238, 2.169); force (-0.0650, -0.0443, 0.0158)
H9: at (0.030, 0.336, 4.511); force (0.0024, 0.0020, 0.0002)
H10: at (1.175, -2.134, 2.509); force (0.0029, 0.0014, -0.0009)
H11: at (-1.359, 0.415, -4.176); force (0.0000, 0.0000, -0.0001)